## Enthalpies of homolysis of NCCC(=O)Cc1ccccc1, calculated (gas phase, 298.15 K, machine-learned potential, ±0.5 kcal/mol)

bond,radicals formed,enthalpy of homolysis (kcal/mol)
C-H,NCCC(=O)Cc1cc[c]cc1 + [H] (hydrogen atom),113.0
C-H,NCCC(=O)Cc1[c]cccc1 + [H] (hydrogen atom),112.9
C-H,NCCC(=O)Cc1c[c]ccc1 + [H] (hydrogen atom),112.6
N-H,[NH]CCC(=O)Cc1ccccc1 + [H] (hydrogen atom),101.3
C-C,[CH2]C(=O)CCN + [c]1ccccc1 (phenyl radical),97.0
C-H,NC[CH]C(=O)Cc1ccccc1 + [H] (hydrogen atom),93.2
C-H,N[CH]CC(=O)Cc1ccccc1 + [H] (hydrogen atom),92.1
C-N,[NH2] (amino radical) + [CH2]CC(=O)Cc1ccccc1,86.9
C-C,[CH2]CN + O=[C]Cc1ccccc1,86.2
C-H,NCCC(=O)[CH]c1ccccc1 + [H] (hydrogen atom),86.1
C-C,[CH2]N + [CH2]C(=O)Cc1ccccc1,78.3
C-C,NCC[C]=O + [CH2]c1ccccc1 (benzyl radical),72.1